Computed acidities (isolated molecules, 298.15 K, machine-learned potential, ±2 kJ/mol)

**CC(=O)c1ccc2cc(CN)oc2c1**

ion formed: atom; deprotonation enthalpy (kJ/mol)
[CH2-]C(=O)c1ccc2cc(CN)oc2c1: C; 1511.4
CC(=O)c1ccc2cc(C[NH-])oc2c1: N; 1598.3

**CC(=O)c1ccc2cc(F)oc2c1**

[CH2-]C(=O)c1ccc2cc(F)oc2c1: C; 1505.8

**CC(=O)c1ccc2cc(N)oc2c1**

CC(=O)c1ccc2cc([NH-])oc2c1: N; 1422.9
[CH2-]C(=O)c1ccc2cc(N)oc2c1: C; 1527.7

**CC(=O)c1ccc2cc(O)oc2c1**

CC(=O)c1ccc2cc([O-])oc2c1: O; 1332.5
[CH2-]C(=O)c1ccc2cc(O)oc2c1: C; 1517.2

**CC(=O)c1ccc2cc(S)oc2c1**

CC(=O)c1ccc2cc([S-])oc2c1: S; 1340.7
[CH2-]C(=O)c1ccc2cc(S)oc2c1: C; 1504.2

**CC(=O)c1ccc2cc([N+](=O)[O-])oc2c1**

[CH2-]C(=O)c1ccc2cc([N+](=O)[O-])oc2c1: C; 1470.0